# Isomers (calculated, gas phase, 298.15 K)

## C10H18 (±0.5 kcal/mol)

isomer	enthalpy above the lowest of these (kcal/mol)
C#CC[C@@H](C)CC(C)(C)C	19.7
CCCC=C=CC(C)(C)C	15.9
CC(C)CC#CCC(C)C	15.1
CCCC#CCC(C)(C)C	14.1
CC(C)(C)/C=C/CC1CC1	13.7
CC(C)(C)C/C=C/C1CC1	12.2
CC(C)(C)/C=C/C1CCC1	11.2
C=C(C)/C=C/CC(C)(C)C	0.0

## C11H18O2 (±0.6 kcal/mol)

isomer	enthalpy above the lowest of these (kcal/mol)
C=CCCC(=O)C[C@@H](O)C1CCC1	40.7
C=C[C@H](CC(C)=O)C[C@@H](C=C)CO	40.2
CC(C)(C)C(=O)/C=C/[C@@H](O)C1CC1	40.1
C=C(CO/C=C/C(C)=O)C(C)(C)C	38.6
COC[C@@H]1CC[C@@H](C2CCC2)C1=O	37.6
C=C(C)C(=O)/C=C\[C@@H](O)C(C)(C)C	30.3
C=CCCOC(=O)/C=C/C(C)(C)C	23.9
C=C[C@@H](CC)C[C@@H](C=C)CC(=O)O	20.4
C=CC[C@@H]1COC(=O)[C@H]1C(C)(C)C	11.1
CC(=O)C[C@@H]1C[C@H]2CCO[C@@]2(C)C1	6.9
CC(=O)C[C@@H]1CC[C@@H](C(C)C)C1=O	1.7
C=CC[C@H]1CC[C@H](CC(=O)O)CC1	0.0

## C9H9NO3 (±0.2 kcal/mol)

isomer	enthalpy above the lowest of these (kcal/mol)
NC(=O)[C@@H]1O[C@@H]1Oc1ccccc1	0.1
NC(=O)[C@@H]1O[C@H]1Oc1ccccc1	0.0

## C8H16N2O (±0.5 kcal/mol)

isomer	enthalpy above the lowest of these (kcal/mol)
CN(C)CN(C)/C=C/[C@@H]1CO1	69.3
CC(=O)N1CCC(CN)CC1	0.0

## C9H16O (±0.2 kcal/mol)

isomer	enthalpy above the lowest of these (kcal/mol)
CO[C@@H]1C[C@@H]2CCC[C@H]1C2	0.8
CO[C@@H]1C[C@H]2CCC[C@@H]1C2	0.0

## C10H14BrN5O2 (±0.3 kcal/mol)

isomer	enthalpy above the lowest of these (kcal/mol)
Cc1nc(N[C@@H](Br)[C@@]2(C)C[C@H]2[N+](=O)[O-])ncc1N	4.0
Cc1nc(N[C@@H](Br)[C@]2(C)C[C@@H]2[N+](=O)[O-])ncc1N	0.5
Cc1nc(N[C@@H](Br)[C@@]2(C)C[C@@H]2[N+](=O)[O-])ncc1N	0.4
Cc1nc(N[C@@H](Br)[C@]2(C)C[C@H]2[N+](=O)[O-])ncc1N	0.0

## C12H8N4O (±0.7 kcal/mol)

isomer	enthalpy above the lowest of these (kcal/mol)
C(=C\c1coc2cnccc12)/c1cnncn1	55.0
N#Cc1ccccc1NC(=O)c1ccncn1	0.0

## C10H14FN3OS2 (±0.7 kcal/mol)

isomer	enthalpy above the lowest of these (kcal/mol)
C[C@@](F)(c1ccncn1)[C@@H]1CNS[C@@]1(S)CO	0.9
CC(C)(C)[C@@H]1[C@@H](F)[C@@]1(S)NC(=O)c1cnsn1	0.0